# Ladder of single atoms of Al, Cl and H, Al5H6Cl5, calculated

Start (Å):
H 0.02 1.62 0.01
Al 0.00 3.11 -0.10
Cl -0.01 4.81 0.01
H -0.07 6.33 0.00
Al -0.04 7.81 -0.08
Cl -0.05 9.53 -0.07
H 3.30 -0.04 0.06
Al 3.26 1.55 -0.10
Cl 3.40 3.15 0.07
H 3.40 4.78 0.01
Al 3.36 6.32 0.08
Cl 3.37 8.03 -0.01
H 3.44 9.50 0.02
Al 1.69 1.74 0.04
Cl 1.60 5.05 -0.11
H 1.71 8.05 -0.04

Relaxed: Al3H2Cl3, Al2H3Cl2 and H
Energy released: 4743 kJ/mol, ±2%

Relaxed positions (Å):
H -1.62 2.90 0.94
Al -0.57 3.94 0.42
Cl -1.49 4.99 -1.43
H -3.05 6.91 0.57
Al -1.58 6.55 0.19
Cl -0.10 7.98 -0.14
H 4.51 0.82 0.44
Al 3.87 2.20 0.09
Cl 5.58 3.46 -0.77
H 4.95 5.66 1.34
Al 4.91 5.56 -0.21
Cl 5.98 6.84 -1.46
H 3.19 8.88 -0.68
Al 1.93 3.67 0.15
Cl 2.78 5.56 -0.91
H -0.92 5.41 1.25

Heated to 2200 K, 1.5 ps at each temperature: AlH3, AlHCl2, AlHCl, 2 AlCl and H


# Wheel of single atoms of Al, Cl and H, Al9H9Cl8

Start (Å):
H (4.11, 1.58, 0.06); Al (3.46, 2.88, -0.03); Cl (2.27, 4.06, 0.01); H (0.74, 4.41, -0.02); Al (-0.71, 4.50, -0.04); Cl (-2.34, 4.00, -0.05); H (-3.39, 2.84, -0.06); Al (-4.28, 1.49, -0.01); Cl (-4.59, -0.09, -0.04); H (-4.24, -1.47, -0.02); Al (-3.42, -2.86, -0.02); Cl (-2.42, -4.03, 0.04); H (-0.75, -4.40, 0.02); Al (0.79, -4.48, -0.02); Cl (2.25, -4.07, -0.07); H (3.42, -2.92, -0.04); Al (4.13, -1.49, -0.05); Cl (-3.13, 0.05, -0.01); H (-1.48, -0.05, -0.02); Al (-0.07, -0.00, -0.03); Cl (1.68, 0.03, 0.10); H (3.16, -0.02, -0.01); Al (0.00, -3.09, -0.13); Cl (-0.06, -1.49, -0.02); H (0.03, 1.61, -0.04); Al (0.03, 2.97, -0.01)

Relaxed: Al5H3Cl6, Al3H5Cl and AlHCl
Energy released: 10365 kJ/mol, ±2%

Relaxed positions (Å):
H 3.68 -0.36 0.62
Al 4.78 1.05 -0.05
Cl 0.12 1.00 1.19
H -2.76 2.24 0.66
Al -2.20 2.84 -0.86
Cl -2.41 4.92 -0.86
H -2.71 0.15 1.48
Al -3.94 1.06 0.53
Cl -5.47 1.68 1.79
H -4.35 -0.39 -0.11
Al -4.52 -2.02 -0.95
Cl -3.21 -2.66 0.97
H -0.01 -2.56 4.17
Al 0.09 -2.22 2.63
Cl 1.83 -2.94 1.67
H 4.52 -2.91 -0.26
Al 3.96 -1.48 -0.55
Cl -4.10 1.92 -1.67
H 2.56 1.04 -3.62
Al 2.07 0.78 -2.15
Cl 2.16 -1.55 -1.88
H 4.97 -0.39 -1.28
Al -1.56 -0.98 1.16
Cl -1.40 -0.78 -1.08
H 3.26 1.18 -1.06
Al -0.15 1.35 -1.03

Heated to 2200 K, 1.5 ps at each temperature: Al5H4Cl3, AlHCl2, 2 AlH2Cl and AlCl